Reaction enthalpies from bond strengths, calculated (isolated molecules, 298.15 K, bond dissociation enthalpies in kJ/mol, ±2 kJ/mol):

COc1ccc(NC(C)=O)o1 + hydrogen, [H][H] -> COc1ccc(NC=O)o1 + methane, C: ΔH -26.9 kJ/mol
  broken: C-C in COc1ccc(NC(C)=O)o1 373.4, H-H in hydrogen, [H][H] 435.4
  formed: C-H in COc1ccc(NC=O)o1 397.7, C-H in methane, C 438.0